Molecules relaxed and distorted, calculated positions (Å). Atoms in the order of the SMILES, hydrogens last

# CC(C)(C)NC(=O)O

Relaxed:
19
positions
C -1.354 0.119 -0.911
C -0.179 0.450 0.005
C -0.624 1.424 1.087
C 0.972 1.053 -0.795
N 0.270 -0.758 0.706
C 0.744 -1.862 0.098
O 0.885 -2.035 -1.093
O 1.065 -2.811 1.018
H -1.698 1.024 -1.414
H -1.056 -0.607 -1.664
H -2.181 -0.292 -0.333
H 0.204 1.668 1.754
H -1.440 1.005 1.676
H -0.975 2.347 0.629
H 1.320 0.351 -1.549
H 0.640 1.964 -1.291
H 1.802 1.301 -0.135
H 0.214 -0.787 1.707
H 1.393 -3.556 0.506

1.019 eV higher:
19
positions
C -1.343 0.125 -0.958
C -0.175 0.491 0.017
C -0.650 1.436 1.072
C 0.960 0.994 -0.752
N 0.312 -0.744 0.734
C 0.726 -1.838 0.156
O 0.892 -2.089 -1.085
O 1.113 -2.852 1.084
H -1.664 1.007 -1.436
H -0.933 -0.566 -1.675
H -2.199 -0.352 -0.331
H 0.221 1.722 1.774
H -1.472 1.006 1.662
H -0.932 2.336 0.656
H 1.318 0.309 -1.536
H 0.641 1.943 -1.325
H 1.767 1.237 -0.138
H 0.220 -0.776 1.653
H 1.356 -3.546 0.541

# CC#CCCOC

Relaxed:
17
positions
C 1.299 -3.589 0.007
C 0.469 -2.392 -0.094
C -0.232 -1.414 -0.178
C -1.049 -0.206 -0.269
C -0.235 1.039 0.035
O -1.091 2.152 -0.083
C -0.413 3.356 0.183
H 1.710 -3.857 -0.964
H 0.715 -4.432 0.373
H 2.128 -3.428 0.694
H -1.474 -0.113 -1.269
H -1.882 -0.261 0.432
H 0.603 1.124 -0.667
H 0.180 0.981 1.048
H 0.412 3.509 -0.521
H -1.130 4.164 0.073
H -0.010 3.367 1.200

1.110 eV higher:
17
positions
C 1.323 -3.609 -0.031
C 0.457 -2.390 -0.061
C -0.170 -1.451 -0.170
C -1.051 -0.248 -0.342
C -0.232 1.037 0.048
O -1.079 2.153 -0.063
C -0.442 3.437 0.208
H 1.761 -3.825 -0.933
H 0.749 -4.481 0.361
H 2.164 -3.465 0.744
H -1.438 -0.093 -1.278
H -1.921 -0.228 0.413
H 0.644 1.074 -0.678
H 0.221 0.996 1.085
H 0.468 3.483 -0.488
H -1.174 4.131 0.069
H 0.003 3.321 1.220

# CC#C[C@@H](F)COC(F)(F)F

Relaxed:
17
positions
C 1.980 2.048 -2.569
C 1.310 0.989 -1.825
C 0.764 0.101 -1.220
C 0.085 -0.953 -0.471
F 0.986 -1.941 -0.112
C -0.543 -0.391 0.781
O -1.345 -1.434 1.343
C -1.878 -1.154 2.538
F -2.608 -2.183 2.918
F -2.662 -0.068 2.505
F -0.951 -0.923 3.473
H 1.644 2.063 -3.603
H 3.056 1.889 -2.561
H 1.774 3.018 -2.124
H -0.682 -1.429 -1.082
H 0.238 -0.094 1.479
H -1.167 0.464 0.528

8.914 eV higher:
17
positions
C 2.018 2.162 -2.311
C 1.303 1.083 -1.889
C 0.777 -0.124 -1.238
C 0.008 -1.263 -0.314
F 1.077 -1.999 -0.194
C -0.660 -0.422 0.743
O -1.223 -1.589 1.226
C -1.952 -1.120 2.591
F -2.566 -2.125 2.989
F -2.768 -0.010 2.568
F -1.106 -0.967 3.371
H 1.661 2.096 -3.697
H 3.076 1.929 -2.444
H 1.795 3.218 -2.142
H -0.663 -1.313 -1.261
H 0.329 -0.079 1.418
H -1.193 0.375 0.446

# C=C[C@@H](O/C=C\CCl)C(N)=O

Relaxed:
21
positions
C -1.998 2.443 1.350
C -1.208 1.378 1.265
C -0.972 0.633 -0.009
O 0.435 0.411 -0.115
C 0.866 0.028 -1.344
C 2.063 -0.539 -1.497
C 2.950 -0.812 -0.339
Cl 2.503 -2.370 0.474
C -1.756 -0.685 -0.001
N -1.057 -1.767 0.403
O -2.932 -0.694 -0.303
H -2.500 2.845 0.480
H -2.172 2.932 2.297
H -0.716 0.971 2.139
H -1.334 1.209 -0.863
H 0.191 0.216 -2.173
H 2.374 -0.831 -2.488
H 3.987 -0.926 -0.629
H 2.858 -0.055 0.432
H -1.523 -2.656 0.393
H -0.060 -1.736 0.529

1.008 eV higher:
21
positions
C -1.998 2.443 1.350
C -1.208 1.378 1.265
C -0.972 0.633 -0.009
O 0.435 0.411 -0.115
C 0.866 0.028 -1.344
C 2.063 -0.539 -1.497
C 2.950 -0.812 -0.339
Cl 2.503 -2.370 0.474
C -1.756 -0.685 -0.001
N -1.057 -1.767 0.403
O -2.932 -0.694 -0.303
H -2.500 2.845 0.480
H -2.172 2.932 2.297
H -0.716 0.971 2.139
H -1.334 1.209 -0.863
H 0.191 0.216 -2.173
H 2.374 -0.831 -2.488
H 3.987 -0.926 -0.629
H 2.831 0.172 0.663
H -1.523 -2.656 0.393
H -0.060 -1.736 0.529

# N=C/C=C\CCO

Relaxed:
16
positions
N 1.597 0.602 -1.029
C 1.126 1.620 -0.413
C 0.111 1.528 0.639
C -0.867 0.614 0.722
C -1.132 -0.510 -0.226
C -0.541 -1.835 0.257
O 0.856 -1.784 0.419
H 2.281 0.885 -1.724
H 1.480 2.628 -0.636
H 0.149 2.314 1.383
H -1.541 0.694 1.567
H -0.722 -0.284 -1.210
H -2.211 -0.642 -0.330
H -0.822 -2.617 -0.456
H -0.970 -2.103 1.225
H 1.206 -1.111 -0.185

10.519 eV higher:
16
positions
N 1.409 0.653 -1.130
C 0.842 1.555 -0.214
C 0.171 1.605 0.753
C -0.777 0.704 0.806
C -1.033 -0.542 -0.372
C -0.608 -1.851 0.030
O 0.725 -1.625 0.497
H 2.405 0.806 -1.715
H 1.459 2.749 -0.699
H 0.115 2.337 1.230
H -1.559 0.775 1.523
H -0.804 -0.051 -1.095
H -2.333 -0.609 -0.302
H -0.661 -2.682 -0.369
H -0.822 -2.025 1.287
H 1.296 -1.102 -0.117

# FC[C@@H]1C[C@H]1Oc1ccccc1

Relaxed:
23
positions
F -0.310 2.822 1.173
C -0.717 2.017 2.234
C -1.034 0.642 1.756
C -0.820 -0.509 2.717
C 0.086 -0.333 1.552
O -0.045 -1.302 0.562
C 0.282 -0.931 -0.717
C 0.627 0.364 -1.088
C 0.938 0.623 -2.423
C 0.906 -0.387 -3.374
C 0.555 -1.679 -2.984
C 0.245 -1.954 -1.663
H 0.099 1.996 2.957
H -1.583 2.496 2.687
H -1.865 0.547 1.072
H -1.517 -1.330 2.659
H -0.436 -0.288 3.702
H 1.100 0.013 1.717
H 0.640 1.166 -0.368
H 1.203 1.630 -2.711
H 1.146 -0.175 -4.404
H 0.527 -2.476 -3.714
H -0.025 -2.950 -1.342

7.275 eV higher:
23
positions
F -0.266 2.818 1.254
C -0.660 2.064 2.290
C -1.141 0.698 1.746
C -0.820 -0.385 2.804
C 0.143 -0.079 1.557
O -0.004 -1.375 0.546
C 0.133 -0.901 -0.799
C 0.619 0.359 -1.051
C 1.089 0.546 -2.256
C 0.905 -0.549 -3.359
C 0.354 -1.592 -3.067
C 0.262 -1.913 -1.647
H 0.163 1.823 2.915
H -1.618 2.563 2.728
H -1.868 0.599 1.071
H -1.487 -1.234 2.722
H -0.533 -0.246 3.610
H 1.091 -0.083 1.580
H 0.550 1.220 -0.373
H 1.310 1.689 -2.750
H 1.475 -0.422 -4.527
H 0.500 -2.323 -3.737
H 0.009 -2.974 -1.258